Geometry, calculated (isolated molecules, Å, at the energy minimum):

22
C7H11NO3
C 2.0659 1.1170 -0.1516
H -0.4704 0.9026 -0.2449
H 2.8404 -0.1669 1.3793
H 3.0206 1.1932 -0.6648
N -3.4247 0.5566 -2.7524
H -0.0687 -2.0257 -1.0127
H -1.9767 -1.6731 0.5880
O 0.1715 -0.5074 1.0839
H 1.5457 2.0790 -0.2354
O 1.3192 0.1199 -0.8390
C 2.2267 0.7308 1.3076
H 0.9057 0.0291 2.8878
H -2.5228 -2.2247 -1.0179
H -0.7480 -0.7912 -2.0719
C 0.0654 -0.0598 -0.2433
C 0.8523 0.4500 1.8874
H 0.2604 1.3725 1.9269
O -2.9064 -0.2534 -0.4997
C -2.0291 -1.4275 -0.4661
H 2.7162 1.5325 1.8623
C -0.6682 -1.1149 -1.0341
C -3.1749 0.1617 -1.6894
SMILES: N#COCCC1OCCCO1

17
C5H7BO4
B 0.7160 -2.3104 -1.7589
H -0.5642 -3.4585 -2.6434
H -1.1221 -0.6950 -0.5392
H -1.5862 3.9159 2.9471
H 1.0678 1.0424 0.8457
C 0.9235 -1.0948 -0.8072
C -0.9634 1.4418 1.0961
C -0.7008 2.5925 1.9783
H 2.6123 -2.6628 -2.0846
H 1.9245 -0.7671 -0.5374
H -1.9938 1.1970 0.8812
C 0.0593 0.7385 0.5873
O -1.8481 3.1797 2.3806
O 1.7506 -2.9999 -2.3274
O -0.5528 -2.7086 -2.0456
C -0.1081 -0.4004 -0.2910
O 0.3856 2.9897 2.3184
SMILES: O=C(O)/C=C/C=C/B(O)O

17
C5H7BO4
H 2.8507 2.6929 -1.8233
O 1.9246 2.7085 -2.0618
H 2.8790 0.9153 -0.1804
H 1.7941 -0.7169 1.0874
O -2.4973 -2.7099 1.9553
O -0.1609 1.7416 -1.6780
O -2.9930 -1.1834 0.3883
H -0.4029 2.3949 -2.3379
C -0.7359 -1.4110 1.1458
H -3.4470 -2.8508 1.8558
C 1.8085 0.8206 -0.3444
C -2.1757 -1.7194 1.0931
C -0.2155 -0.4502 0.3666
B 1.1682 1.7849 -1.3931
C 1.1983 -0.1273 0.3971
H -0.8661 0.0978 -0.3009
H -0.1292 -1.9877 1.8305
SMILES: O=C(O)/C=C/C=C\B(O)O

17
C5H7BO4
H -1.3251 -0.5176 -0.2146
C -0.2602 -0.2431 -1.9776
C 0.6368 0.2328 0.3040
H -2.6237 -0.7231 2.5706
H 1.5371 0.2517 -4.5066
C -0.3820 -0.2009 -0.6367
C 0.4605 0.2744 1.6428
O 0.7206 -0.0213 -4.0701
B -0.7992 -0.1030 2.4847
O 1.9853 0.5673 -2.3211
O -0.7892 -0.0058 3.8497
H 0.0421 0.3067 4.2052
H 1.3246 0.6236 2.2033
O -1.9541 -0.5396 1.9076
H -1.0919 -0.5870 -2.5745
C 0.9356 0.1486 -2.7455
H 1.5827 0.5364 -0.1212
SMILES: O=C(O)/C=C\C=C/B(O)O

38
C13H16FN5O2S
H 1.0821 -0.0446 3.1512
N -2.6442 -1.8383 -1.9592
H 2.2459 2.4446 0.6514
H 2.5007 0.6744 2.3854
C -1.8713 -3.9882 -1.1928
H -1.7300 -3.3344 -3.2008
H -1.7982 -3.6907 -0.1523
C -2.1351 -5.2490 -1.5267
H 1.5506 1.6185 3.5488
H -1.2757 0.7732 2.4738
H -2.5921 -1.1273 -2.6783
H -2.2116 -5.5494 -2.5637
H 0.6362 -3.5640 -3.5411
H -2.2755 -6.0123 -0.7759
C -1.6617 -2.8923 -2.2004
C 1.4972 0.8804 2.7522
C 0.0635 -1.3377 -1.1287
H -1.4242 2.1329 1.3498
C 1.2372 2.6507 1.0005
S -0.8745 -0.4377 0.0029
O 0.1566 6.0415 1.5426
H 1.9378 6.6689 0.7655
H -0.7585 2.3705 2.9747
N 1.6911 0.0128 -0.0927
H -3.5777 -2.2263 -1.9766
C 1.3015 5.9034 1.2131
H 0.3366 4.0997 2.0785
N 2.3911 -1.4653 -1.7938
C 0.6055 0.3559 0.5162
C 0.7968 -2.7984 -2.7929
N 2.0682 -2.3924 -2.6799
C -0.2743 -2.3212 -2.0436
O 2.0206 4.7811 1.3552
N 1.2718 3.7089 1.9557
C 1.4178 -0.9535 -1.0407
C 0.6081 1.3953 1.6162
F 0.4887 3.0202 -0.1189
C -0.8009 1.6900 2.1253
SMILES: C=C[C@@H](N)c1cnnc2nc(C(C)(C)[C@@H](F)NOC=O)sc12

38
C13H16FN5O2S
C 1.6730 2.1373 2.3274
C -0.1679 3.1734 0.9789
H -1.5322 0.9204 1.7372
H -0.3809 3.8315 1.8182
H -0.6975 -3.6589 -2.6193
O -0.0165 -0.5975 5.3981
H -1.0823 0.2238 -4.1632
N -1.4951 -0.4769 -3.5615
N 1.9905 0.6316 0.0259
N 3.0942 -1.4104 -2.6657
C 2.0019 -0.1574 -1.1101
F -1.0494 1.9829 3.3536
C 0.6770 -1.2186 -2.7998
H 0.5548 0.0834 3.5683
C -1.2463 -2.7248 -2.6331
O -1.2159 -0.7574 3.4908
S -0.4802 0.4141 -0.7846
C -2.3691 -2.5989 -1.9290
C 1.9123 -1.6839 -3.2372
C 0.4279 1.8563 1.4888
H -1.8603 -1.4580 5.2277
H -2.7481 -3.4265 -1.3478
H -0.3547 -2.0651 -4.4338
C -0.6405 1.1377 2.3247
H 2.3766 2.7302 1.7483
C -0.9998 -0.9368 4.8035
H 0.5443 3.6637 0.3172
H 1.3919 2.6916 3.2211
H -1.0926 3.0072 0.4255
N 3.1461 -0.6469 -1.5881
H 2.1874 1.2205 2.6073
C 0.7825 0.9784 0.3129
H 1.9746 -2.3233 -4.1086
C -0.6157 -1.6329 -3.4596
C 0.7393 -0.3985 -1.6851
H -2.9233 -1.6717 -1.9064
N -0.1275 -0.0906 2.8297
H -2.3787 -0.7489 -3.9722
SMILES: C=C[C@@H](N)c1cnnc2nc(C(C)(C)[C@H](F)NOC=O)sc12